# Calculated reaction thermochemistry (isolated molecules, 298.15 K, machine-learned potential, ±0.8 kcal/mol)

reaction: type | heat of reaction (kcal/mol)
CSC1CCCC(C(C)C)O1 + C = CCC + CSC1CCCC(C)O1: exchange of groups with methane | 3.9
CSC1CCCC(C(C)C)O1 + ClCl = CSC1(Cl)CCCC(C(C)C)O1 + Cl: chlorination of a saturated carbon | -31.1
CSC1CCCC(C(C)C)O1 + ClCl = CSC1CCCC(Cl)(C(C)C)O1 + Cl: chlorination of a saturated carbon | -34.5
CSC1CCCC(C(C)C)O1 + OO = CC(C)C1CCCC(S(C)=O)O1 + O: oxidation of the sulfur atom with hydrogen peroxide | -49.1
NC(=O)c1ccc2nc(O)[nH]c2c1 + O = N + O=C(O)c1ccc2nc(O)[nH]c2c1: hydrolysis of the C(=O)-N bond | -0.3
NC(=O)c1ccc2nc(O)[nH]c2c1 + C = Cc1ccc2nc(O)[nH]c2c1 + NC=O: exchange of groups with methane | 9.9
NC(=O)c1ccc2nc(O)[nH]c2c1 + O[N+](=O)[O-] = NC(=O)c1cc2[nH]c(O)nc2cc1[N+](=O)[O-] + O: nitration of the aromatic ring with nitric acid | -24.2
NC(=O)c1ccc2nc(O)[nH]c2c1 + ClCl = NC(=O)c1cc(Cl)c2nc(O)[nH]c2c1 + Cl: chlorination of the aromatic ring | -28.0
NC(=O)c1ccc2nc(O)[nH]c2c1 + ClCl = NC(=O)c1cc2[nH]c(O)nc2cc1Cl + Cl: chlorination of the aromatic ring | -26.1
NC(=O)c1ccc2nc(O)[nH]c2c1 + O[N+](=O)[O-] = NC(=O)c1cc([N+](=O)[O-])c2nc(O)[nH]c2c1 + O: nitration of the aromatic ring with nitric acid | -26.1
NC1CC(c2ccccc2)CCC1=O + ClCl = NC1CC(c2cccc(Cl)c2)CCC1=O + Cl: chlorination of the aromatic ring | -29.5
NC1CC(c2ccccc2)CCC1=O + CO = COC1(O)CCC(c2ccccc2)CC1N: addition of methanol to the carbonyl group | -13.9
NC1CC(c2ccccc2)CCC1=O + C#N = N#CC1(O)CCC(c2ccccc2)CC1N: addition of hydrogen cyanide to the carbonyl group | -16.2
NC1CC(c2ccccc2)CCC1=O + [H][H] = NC1CC(c2ccccc2)CCC1O: hydrogenation of the C=O bond | -17.4
NC1CC(c2ccccc2)CCC1=O + CN = CN=C1CCC(c2ccccc2)CC1N + O: imine formation with methylamine | 0.5
NC1CC(c2ccccc2)CCC1=O + O = NC1CC(c2ccccc2)CCC1(O)O: hydration of the carbonyl group | -10.9
NC1CC(c2ccccc2)CCC1=O + O[N+](=O)[O-] = NC1CC(c2ccc([N+](=O)[O-])cc2)CCC1=O + O: nitration of the aromatic ring with nitric acid | -30.6
NC1CC(c2ccccc2)CCC1=O + O[N+](=O)[O-] = NC1CC(c2ccccc2[N+](=O)[O-])CCC1=O + O: nitration of the aromatic ring with nitric acid | -27.5